Distorted molecules: calculated positions (Å) and forces (eV/Å, ±0.009); atoms in the order of the SMILES, hydrogens last

## C#CC[S@](C)=O

Energy above the relaxed shape: 0.149 eV

| atom | x (Å) | y (Å) | z (Å) | Fx (eV/Å) | Fy (eV/Å) | Fz (eV/Å) |
| --- | --- | --- | --- | --- | --- | --- |
| C1 | -0.946 | -0.176 | 2.364 | 1.001 | -0.907 | -1.998 |
| C2 | -0.496 | -0.653 | 1.338 | -0.864 | 0.563 | 1.154 |
| C3 | 0.003 | -1.155 | 0.082 | -1.266 | 0.213 | -1.104 |
| S4 | 1.280 | -0.058 | -0.614 | 0.441 | -0.702 | 0.898 |
| C5 | 0.217 | 1.304 | -0.961 | 0.844 | 1.265 | 0.472 |
| O6 | 1.648 | -0.698 | -1.883 | 0.109 | -0.003 | -0.637 |
| H7 | -1.256 | 0.208 | 3.273 | -0.433 | 0.446 | 1.039 |
| H8 | 0.416 | -2.137 | 0.189 | 0.617 | -0.437 | 0.085 |
| H9 | -0.795 | -1.265 | -0.721 | 0.767 | 0.337 | 0.957 |
| H10 | -0.520 | 0.981 | -1.650 | -0.716 | -0.154 | -0.799 |
| H11 | 0.901 | 2.069 | -1.394 | -0.729 | -0.458 | 0.207 |
| H12 | -0.241 | 1.685 | -0.036 | 0.231 | -0.161 | -0.276 |

## O=C1[C@@H](C(F)(F)F)CC[C@H]1C(F)F

Energy above the relaxed shape: 5.923 eV

| atom | x (Å) | y (Å) | z (Å) | Fx (eV/Å) | Fy (eV/Å) | Fz (eV/Å) |
| --- | --- | --- | --- | --- | --- | --- |
| O1 | 0.326 | 0.857 | -2.022 | 9.724 | 7.530 | -27.569 |
| C2 | 0.008 | 0.637 | -1.091 | -10.379 | -9.866 | 28.770 |
| C3 | -0.656 | -0.760 | -0.608 | -2.817 | -3.242 | -4.966 |
| C4 | -0.202 | -1.981 | -1.635 | 1.786 | 0.152 | 10.881 |
| F5 | -0.555 | -1.820 | -2.775 | -1.292 | -0.263 | -5.438 |
| F6 | 1.155 | -2.091 | -1.443 | -0.377 | 0.227 | -1.416 |
| F7 | -0.610 | -3.218 | -1.005 | -0.260 | 1.617 | -1.993 |
| C8 | -0.575 | -1.047 | 0.836 | 3.322 | 1.692 | 1.179 |
| C9 | -0.681 | 0.425 | 1.406 | -0.035 | 0.556 | -1.581 |
| C10 | -0.092 | 1.284 | 0.245 | 1.391 | 6.057 | 2.574 |
| C11 | 1.423 | 1.782 | 0.735 | -3.616 | 2.582 | -9.870 |
| F12 | 2.085 | 0.742 | 0.813 | 3.816 | -6.064 | 2.206 |
| F13 | 1.451 | 2.510 | 1.742 | -0.013 | 2.420 | 4.314 |
| H14 | -1.809 | -0.648 | -0.915 | 2.132 | 0.041 | 0.670 |
| H15 | 0.468 | -1.515 | 1.119 | -2.068 | 0.855 | -0.496 |
| H16 | -1.356 | -1.554 | 1.298 | -1.149 | -1.498 | 0.202 |
| H17 | -0.048 | 0.593 | 2.310 | -1.094 | -0.138 | -0.455 |
| H18 | -1.770 | 0.774 | 1.468 | 1.532 | -0.852 | 0.607 |
| H19 | -0.689 | 2.294 | 0.091 | 1.067 | -1.805 | 0.392 |
| H20 | 1.973 | 2.294 | -0.221 | -1.669 | -0.001 | 1.992 |

## F[C@H]1O[C@H]1F

Energy above the relaxed shape: 0.509 eV

| atom | x (Å) | y (Å) | z (Å) | Fx (eV/Å) | Fy (eV/Å) | Fz (eV/Å) |
| --- | --- | --- | --- | --- | --- | --- |
| F1 | 0.274 | -0.318 | -1.751 | -0.017 | 0.605 | 0.521 |
| C2 | -0.264 | 0.263 | -0.646 | -1.648 | 0.066 | -2.576 |
| O3 | -0.933 | -0.684 | 0.176 | -1.020 | -0.475 | 0.206 |
| C4 | 0.203 | -0.124 | 0.615 | 3.000 | 1.928 | 4.580 |
| F5 | 1.292 | -0.894 | 0.700 | 0.775 | -1.350 | -0.753 |
| H6 | -0.906 | 1.116 | -0.882 | 0.704 | -0.131 | -0.007 |
| H7 | 0.396 | 0.496 | 1.598 | -1.795 | -0.644 | -1.972 |

## C#CC[C@H]1C=CCC[C@H]1C(C)(C)C

Energy above the relaxed shape: 9.971 eV

| atom | x (Å) | y (Å) | z (Å) | Fx (eV/Å) | Fy (eV/Å) | Fz (eV/Å) |
| --- | --- | --- | --- | --- | --- | --- |
| C1 | 2.901 | -2.201 | 2.865 | -7.575 | 11.145 | -7.971 |
| C2 | 2.218 | -1.390 | 2.226 | -0.320 | 1.557 | 0.277 |
| C3 | 1.350 | -0.183 | 1.473 | 4.297 | -6.913 | -5.115 |
| C4 | 0.278 | -1.143 | 0.385 | -1.280 | 5.061 | 4.343 |
| C5 | -0.671 | -1.815 | 1.382 | -0.911 | 3.439 | -2.129 |
| C6 | -1.870 | -1.244 | 1.673 | 0.977 | -8.630 | 5.494 |
| C7 | -2.484 | -0.111 | 1.227 | -1.086 | 3.726 | -2.540 |
| C8 | -1.296 | 0.710 | 0.571 | -8.326 | -4.275 | -11.416 |
| C9 | -0.460 | -0.059 | -0.534 | 2.360 | 0.198 | 8.532 |
| C10 | 0.344 | 0.744 | -1.435 | -1.091 | 1.663 | -2.022 |
| C11 | 1.303 | -0.084 | -2.077 | 8.119 | -2.131 | -0.201 |
| C12 | -0.623 | 0.912 | -2.650 | 1.667 | 14.867 | 6.959 |
| C13 | 0.874 | 2.099 | -0.778 | 3.003 | -1.840 | -7.045 |
| H14 | 3.294 | -2.849 | 3.307 | 5.885 | -9.424 | 6.401 |
| H15 | 2.082 | 0.225 | 0.611 | -1.503 | -0.420 | 2.746 |
| H16 | 0.858 | 0.442 | 2.110 | -1.145 | 1.542 | 1.491 |
| H17 | 0.751 | -1.865 | -0.123 | 2.462 | -2.237 | -1.777 |
| H18 | -0.253 | -2.637 | 1.857 | 0.147 | -1.460 | 0.903 |
| H19 | -2.427 | -2.020 | 2.554 | 1.097 | 2.509 | -2.445 |
| H20 | -3.223 | -0.335 | 0.419 | 0.248 | 0.123 | 0.609 |
| H21 | -3.047 | 0.475 | 2.017 | 0.884 | -0.548 | -0.876 |
| H22 | -1.951 | 1.431 | -0.120 | 1.410 | -0.745 | 1.413 |
| H23 | -0.989 | 1.235 | 1.220 | 5.483 | 6.828 | 8.471 |
| H24 | -1.159 | -0.664 | -0.832 | -3.879 | -2.864 | -3.423 |
| H25 | 2.176 | -0.548 | -1.394 | -1.575 | 1.210 | -0.604 |
| H26 | 0.994 | -1.033 | -2.449 | -1.040 | -0.402 | -0.745 |
| H27 | 2.032 | 0.393 | -2.860 | -1.912 | -0.432 | 1.033 |
| H28 | -0.962 | 0.194 | -3.089 | -3.816 | -8.428 | -4.484 |
| H29 | -0.284 | 1.754 | -3.345 | 0.013 | -1.485 | 0.547 |
| H30 | -1.488 | 1.660 | -2.013 | 1.356 | -2.437 | -2.315 |
| H31 | 0.045 | 2.589 | -0.531 | -2.790 | 2.613 | 1.315 |
| H32 | 1.584 | 1.904 | -0.077 | 1.336 | -0.411 | 2.384 |
| H33 | 1.599 | 2.692 | -1.650 | -2.495 | -1.401 | 2.189 |